# Interaction energies (computed, isolated molecules, molecules kept rigid in the shapes that they have in contact, zero with the same shapes far apart, machine-learned potential, ±0.1 kcal/mol)

## [SiH3]CCCCl and acetic acid, CC(=O)O, Cl···H

distance (Å): interaction energy (kcal/mol)
1.98: -1.3
2.18: -3.7
2.38: -4.2
2.58: -3.9
2.78: -3.4
3.08: -2.5
3.38: -1.8
3.88: -1.0
4.38: -0.6
5.38: -0.2
6.38: 0.0
8.38: 0.0

## acrolein, C=CC=O and OC=O, O···H

1.34: -2.5
1.54: -9.8
1.74: -11.3
1.94: -10.5
2.14: -9.0
2.44: -6.7
2.74: -4.9
3.24: -2.9
3.74: -1.9
4.74: -0.9
5.74: -0.4
7.74: -0.2

## O=CC(=O)[SiH3] and chloroform, ClC(Cl)Cl, Si···Cl

3.41: -2.3
3.61: -4.6
3.81: -5.1
4.01: -4.8
4.21: -4.2
4.51: -3.2
4.81: -2.4
5.31: -1.4
5.81: -0.9
6.81: -0.4
7.81: -0.2
9.81: -0.1

## C=C(C)CN and acetylene, C#C, N···H

1.84: -2.0
2.04: -3.9
2.24: -4.3
2.44: -4.1
2.64: -3.6
2.94: -2.8
3.24: -2.1
3.74: -1.3
4.24: -0.8
5.24: -0.3
6.24: -0.2
8.24: 0.0

## benzene, c1ccccc1 and fluorine, FF, C···F

2.62: -0.5
2.82: -1.2
3.02: -1.3
3.22: -1.2
3.42: -1.1
3.72: -0.8
4.02: -0.6
4.52: -0.3
5.02: -0.2
6.02: -0.1
7.02: 0.0
9.02: 0.0

## CP(C)/C=C/Br and methanol, CO, Br···C

3.76: -2.9
3.96: -3.9
4.16: -4.1
4.36: -4.0
4.56: -3.7
4.86: -3.1
5.16: -2.6
5.66: -1.8
6.16: -1.3
7.16: -0.6
8.16: -0.3
10.16: -0.1